Bond lengths and angles, computed (isolated molecules, atoms numbered as in the SMILES, hydrogens last)

**CN([C@H]1CCCNC1)[C@]12CCC[C@H]1CCN(C(F)(F)F)C2**

bond	length (Å)
C1-N2	1.455
N2-C3	1.469
C3-C4	1.529
C4-C5	1.527
C5-C6	1.526
C6-N7	1.459
N7-C8	1.460
N2-C9	1.480
C9-C10	1.555
C10-C11	1.528
C11-C12	1.529
C12-C13	1.532
C13-C14	1.527
C14-C15	1.519
C15-N16	1.475
N16-C17	1.389
C17-F18	1.336
C17-F19	1.358
C17-F20	1.337
N16-C21	1.464
C8-C3	1.536
C13-C9	1.574
C21-C9	1.532
C1-H22	1.087
C1-H23	1.097
C1-H24	1.086
C3-H25	1.087
C4-H26	1.091
C4-H27	1.093
C5-H28	1.092
C5-H29	1.094
C6-H30	1.094
C6-H31	1.090
N7-H32	1.014
C8-H33	1.094
C8-H34	1.089
C10-H35	1.090
C10-H36	1.087
C11-H37	1.092
C11-H38	1.089
C12-H39	1.091
C12-H40	1.091
C13-H41	1.090
C14-H42	1.092
C14-H43	1.091
C15-H44	1.091
C15-H45	1.092
C21-H46	1.088
C21-H47	1.095

angle	value (degrees)
C1-N2-C3	112.4
C1-N2-C9	112.9
C3-N2-C9	118.7
N2-C3-C4	111.3
N2-C3-C8	116.3
C4-C3-C8	109.1
C3-C4-C5	109.7
C4-C5-C6	110.3
C5-C6-N7	113.7
C6-N7-C8	111.7
N7-C8-C3	113.1
N2-C9-C10	108.2
N2-C9-C13	115.7
N2-C9-C21	111.5

**CC(=O)[C@H]1CCc2cnnc(S)c2[C@]1(N)O**

bond	length (Å)
C1-C2	1.504
C2=O3	1.217
C2-C4	1.520
C4-C5	1.527
C5-C6	1.521
C6-C7	1.503
C7:C8	1.400
C8:N9	1.321
N9:N10	1.332
N10:C11	1.333
C11-S12	1.765
C11:C13	1.412
C13-C14	1.519
C14-N15	1.447
C14-O16	1.421
C14-C4	1.538
C13:C7	1.380
C1-H17	1.085
C1-H18	1.089
C1-H19	1.091
C4-H20	1.098
C5-H21	1.090
C5-H22	1.089
C6-H23	1.094
C6-H24	1.090
C8-H25	1.083
S12-H26	1.340
N15-H27	1.012
N15-H28	1.013
O16-H29	0.965

angle	value (degrees)
C1-C2-O3	120.5
C1-C2-C4	117.8
O3-C2-C4	121.7
C2-C4-C5	114.0
C2-C4-C14	111.9
C5-C4-C14	110.9
C4-C5-C6	109.2
C5-C6-C7	112.6
C6-C7-C8	119.7
C6-C7-C13	123.1
C8-C7-C13	117.2
C7-C8-N9	124.3
C8-N9-N10	119.0
N9-N10-C11	120.1

**CC(=O)[C@H]1CCc2cnnc(S)c2[C@@]1(N)O**

bond	length (Å)
C1-C2	1.506
C2=O3	1.216
C2-C4	1.521
C4-C5	1.533
C5-C6	1.522
C6-C7	1.504
C7:C8	1.399
C8:N9	1.322
N9:N10	1.332
N10:C11	1.333
C11-S12	1.766
C11:C13	1.411
C13-C14	1.524
C14-N15	1.443
C14-O16	1.418
C14-C4	1.538
C13:C7	1.381
C1-H17	1.085
C1-H18	1.090
C1-H19	1.089
C4-H20	1.094
C5-H21	1.089
C5-H22	1.089
C6-H23	1.090
C6-H24	1.095
C8-H25	1.083
S12-H26	1.341
N15-H27	1.014
N15-H28	1.014
O16-H29	0.967

angle	value (degrees)
C1-C2-O3	120.7
C1-C2-C4	116.7
O3-C2-C4	122.6
C2-C4-C5	109.9
C2-C4-C14	113.8
C5-C4-C14	109.9
C4-C5-C6	109.7
C5-C6-C7	111.8
C6-C7-C8	119.9
C6-C7-C13	122.9
C8-C7-C13	117.2
C7-C8-N9	124.3
C8-N9-N10	119.0
N9-N10-C11	120.0

**C[C@H]1CC[C@H](S)[C@]2(C)CN[C@H](/C=C\C(F)F)CC[C@]2(F)S1**

bond	length (Å)
C1-C2	1.521
C2-C3	1.529
C3-C4	1.529
C4-C5	1.537
C5-S6	1.838
C5-C7	1.564
C7-C8	1.539
C7-C9	1.545
C9-N10	1.459
N10-C11	1.462
C11-C12	1.499
C12=C13	1.333
C13-C14	1.486
C14-F15	1.362
C14-F16	1.364
C11-C17	1.529
C17-C18	1.523
C18-C19	1.529
C19-F20	1.404
C19-S21	1.833
S21-C2	1.819
C19-C7	1.550
C1-H22	1.088
C1-H23	1.092
C1-H24	1.088
C2-H25	1.094
C3-H26	1.090
C3-H27	1.093
C4-H28	1.093
C4-H29	1.089
C5-H30	1.092
S6-H31	1.338
C8-H32	1.090
C8-H33	1.088
C8-H34	1.087
C9-H35	1.097
C9-H36	1.091
N10-H37	1.010
C11-H38	1.095
C12-H39	1.086
C13-H40	1.083
C14-H41	1.087
C17-H42	1.092
C17-H43	1.092
C18-H44	1.090
C18-H45	1.090

angle	value (degrees)
C1-C2-C3	111.7
C1-C2-S21	113.4
C3-C2-S21	114.6
C2-C3-C4	116.2
C3-C4-C5	115.4
C4-C5-S6	108.0
C4-C5-C7	120.0
S6-C5-C7	111.3
C5-C7-C8	106.0
C5-C7-C9	109.3
C5-C7-C19	110.6
C8-C7-C9	110.2
C8-C7-C19	108.6
C9-C7-C19	112.0

**CC[C@H](C=O)c1ccc(C(F)(F)F)cc1**

bond	length (Å)
C1-C2	1.521
C2-C3	1.526
C3-C4	1.515
C4=O5	1.206
C3-C6	1.512
C6:C7	1.393
C7:C8	1.389
C8:C9	1.389
C9-C10	1.499
C10-F11	1.337
C10-F12	1.337
C10-F13	1.342
C9:C14	1.391
C14:C15	1.388
C15:C6	1.396
C1-H16	1.088
C1-H17	1.090
C1-H18	1.091
C2-H19	1.090
C2-H20	1.091
C3-H21	1.096
C4-H22	1.105
C7-H23	1.082
C8-H24	1.080
C14-H25	1.080
C15-H26	1.082

angle	value (degrees)
C1-C2-C3	112.5
C2-C3-C4	112.0
C2-C3-C6	113.2
C4-C3-C6	108.2
C3-C4-O5	124.4
C3-C6-C7	121.3
C3-C6-C15	119.9
C7-C6-C15	118.8
C6-C7-C8	120.8
C7-C8-C9	119.6
C8-C9-C10	119.8
C8-C9-C14	120.3
C10-C9-C14	119.9
C9-C10-F11	112.0